Electron affinities of radicals (computed, isolated molecules, 298.15 K, from a machine-learned potential, ±0.6 kcal/mol):

radical                          anion                             electron affinity (kcal/mol)
CC(=O)Oc1nc2ccc(C[NH])cc2[nH]1   CC(=O)Oc1nc2ccc(C[NH-])cc2[nH]1   24.6
CCc1cccc([N]CC2CC2)c1            CCc1cccc([N-]CC2CC2)c1            39.8
COP(=O)(OC)OCCC[CH]C(C)=O        COP(=O)(OC)OCCC[CH-]C(C)=O        47.2
C=CC(OC=Cc1ccco1)c1ccc([NH])cc1  C=CC(OC=Cc1ccco1)c1ccc([NH-])cc1  47.7
[CH2]C(=O)CCCCOP(=O)(OC)OC       [CH2-]C(=O)CCCCOP(=O)(OC)OC       52.8
C#CCOc1cccc([S])c1               C#CCOc1cccc([S-])c1               56.8
[CH2]C(=O)Oc1nc2ccc(CN)cc2[nH]1  [CH2-]C(=O)Oc1nc2ccc(CN)cc2[nH]1  65.9
[C]#CCOc1cccc(S)c1               [C-]#CCOc1cccc(S)c1               80.7
CC(=O)OC1=Nc2ccc(CN)cc2[N]1      CC(=O)Oc1nc2ccc(CN)cc2[n-]1       81.2
NC(=O)C1CCCC1P([O])(=O)O         NC(=O)C1CCCC1P(=O)([O-])O         108.1